Computed proton affinities of C=CC=CSC(C=C)C(=O)O (isolated molecules, 298.15 K, ±0.5 kcal/mol):

| ion formed | atom | proton affinity (kcal/mol) |
| --- | --- | --- |
| C=CC=C[SH+]C(C=C)C(=O)O | S | 201.8 |
| C=CC=CSC(C=C)C(O)=[OH+] | O | 198.5 |